A distorted molecule: computed positions (pm) and forces (nN, ±0.014); atoms in the order of the SMILES, hydrogens last

# CC(=O)[C@H]1CC[C@@H](CN)C1=O

Energy above the relaxed shape: 969 zJ

atom  x (pm)  y (pm)  z (pm)  Fx (nN)  Fy (nN)  Fz (nN)
C1    -49.4   -234.8  -212.6  -3.757   1.819    7.122
C2    54.7    -161.2  -145.4  1.143    2.008    1.026
O3    142.4   -105.9  -206.1  2.128    1.016    -0.862
C4    41.4    -140.1  5.1     4.109    14.377   -8.936
C5    165.6   -77.8   73.3    0.030    1.724    -0.694
C6    140.3   83.3    69.5    13.181   -3.947   4.315
C7    9.3     87.6    91.7    -17.401  8.747    5.943
C8    -60.0   242.5   71.4    2.471    -8.906   -11.199
N9    -195.1  245.8   107.6   6.426    5.068    6.620
C10   -71.9   -23.1   19.2    15.132   -0.352   4.826
O11   -182.9  -39.3   12.7    -12.564  -0.792   -2.015
H12   -144.8  -194.2  -168.0  0.890    -0.407   -1.752
H13   -44.0   -244.5  -311.7  0.301    -0.203   -5.842
H14   -43.7   -323.6  -159.6  -0.276   -4.095   0.701
H15   21.6    -214.2  54.4    -5.059   -13.136  7.836
H16   255.4   -90.9   5.9     -0.961   -0.993   2.432
H17   157.4   -112.9  181.2   1.754    0.493    -2.232
H18   173.9   103.4   -25.4   0.299    1.711    -4.072
H19   219.3   142.6   139.1   -3.495   -2.355   -1.877
H20   -44.1   98.2    202.0   3.313    -2.741   -2.789
H21   12.9    316.1   82.7    0.698    2.331    2.092
H22   -43.1   226.5   -66.1   -1.096   1.827    4.622
H23   -228.6  329.5   77.0    -2.325   4.506    -0.858
H24   -243.4  181.4   65.6    -4.941   -7.701   -4.410